## Electron affinities of radicals, computed (isolated molecules, 298.15 K, from a machine-learned potential, ±2 kJ/mol)

radical	anion	electron affinity (kJ/mol)
C[CH]C(=O)c1cccc(CC)c1	C[CH-]C(=O)c1cccc(CC)c1	180
C[CH]C(=O)c1cccc(OC)c1	C[CH-]C(=O)c1cccc(OC)c1	185
C[CH]C(=O)c1cccc(Cc2ccccc2)c1	C[CH-]C(=O)c1cccc(Cc2ccccc2)c1	186
C[CH]C(=O)c1cccc(O)c1	C[CH-]C(=O)c1cccc(O)c1	190
C[CH]C(=O)c1cccc(F)c1	C[CH-]C(=O)c1cccc(F)c1	198
C[CH]C(=O)c1cccc(Cl)c1	C[CH-]C(=O)c1cccc(Cl)c1	202
CCC(=O)c1cccc([O])c1	CCC(=O)c1cccc([O-])c1	251